## Computed conformers (gas phase, atoms numbered as in the SMILES, hydrogens last, machine-learned potential, ±0.1 kcal/mol)

### C#CC/C=N/Cc1ccccc1

| conformer | shape | relative energy (kcal/mol) |
| --- | --- | --- |
| 1 | C2-C3-C4-N5 -129°; C4-N5-C6-C7 120°; N5-C6-C7-C8 55° | 0.00 |
| 2 | C2-C3-C4-N5 130°; C4-N5-C6-C7 -124°; N5-C6-C7-C8 -31° | 0.09 |
| 3 | C2-C3-C4-N5 130°; C4-N5-C6-C7 123°; N5-C6-C7-C8 -137° | 0.11 |
| 4 | C2-C3-C4-N5 129°; C4-N5-C6-C7 116°; N5-C6-C7-C8 -108° | 0.18 |

### C#CC/C=N\Cc1ccccc1

| conformer | shape | relative energy (kcal/mol) |
| --- | --- | --- |
| 1 | C2-C3-C4-N5 -173°; C4-N5-C6-C7 -162°; N5-C6-C7-C8 154° | 0.00 |
| 2 | C2-C3-C4-N5 -99°; C4-N5-C6-C7 -88°; N5-C6-C7-C8 136° | 0.39 |
| 3 | C2-C3-C4-N5 -114°; C4-N5-C6-C7 74°; N5-C6-C7-C8 -140° | 0.77 |
| 4 | C2-C3-C4-N5 -106°; C4-N5-C6-C7 174°; N5-C6-C7-C8 -168° | 0.85 |

### C#CC/N=C/CBr

| conformer | shape | relative energy (kcal/mol) |
| --- | --- | --- |
| 1 | C2-C3-N4-C5 -118°; N4-C5-C6-Br7 120° | 0.00 |
| 2 | C2-C3-N4-C5 -119°; N4-C5-C6-Br7 -120° | 0.19 |

### C#CC/N=C\CBr

| conformer | shape | relative energy (kcal/mol) |
| --- | --- | --- |
| 1 | C2-C3-N4-C5 76°; N4-C5-C6-Br7 104° | 0.00 |
| 2 | C2-C3-N4-C5 67°; N4-C5-C6-Br7 -124° | 0.52 |
| 3 | C2-C3-N4-C5 -173°; N4-C5-C6-Br7 91° | 1.51 |